## Proton affinities (calculated, isolated molecules, 298.15 K, machine-learned potential, ±2 kJ/mol)

### C=CC(O)Cc1c(NC)nc(NO)c(C(N)=O)c1[N+](=O)[O-]

ion formed,atom,proton affinity (kJ/mol)
C=CC(O)Cc1c(NC)[nH+]c(NO)c(C(N)=O)c1[N+](=O)[O-],N,957
C=CC(O)Cc1c(NC)nc(NO)c(C(N)=[OH+])c1[N+](=O)[O-],O,924
C=CC(O)Cc1c(NC)nc([NH2+]O)c(C(N)=O)c1[N+](=O)[O-],N,921
C=CC(O)Cc1c([NH2+]C)nc(NO)c(C(N)=O)c1[N+](=O)[O-],N,902

### CC(=O)NCCCCS(C)(=O)=O

ion formed,atom,proton affinity (kJ/mol)
CC(=[OH+])NCCCCS(C)(=O)=O,O,947

### CN(C)c1ccc(C(=O)O)nn1

ion formed,atom,proton affinity (kJ/mol)
CN(C)c1ccc(C(=O)O)[nH+]n1,N,943
CN(C)c1ccc(C(=O)O)n[nH+]1,N,940
CN(C)c1ccc(C(O)=[OH+])nn1,O,882
C[NH+](C)c1ccc(C(=O)O)nn1,N,869

### CN=C(F)COC(F)(F)F

ion formed,atom,proton affinity (kJ/mol)
C[NH+]=C(F)COC(F)(F)F,N,876

### O=C(O)COCCc1ccccc1

ion formed,atom,proton affinity (kJ/mol)
OC(=[OH+])COCCc1ccccc1,O,854
O=C(O)C[OH+]CCc1ccccc1,O,839
O=C([OH2+])COCCc1ccccc1,O,785

### N#Cc1cncnc1N

ion formed,atom,proton affinity (kJ/mol)
N#Cc1c[nH+]cnc1N,N,897
N#Cc1cnc[nH+]c1N,N,859
[NH+]#Cc1cncnc1N,N,786
N#Cc1cncnc1[NH3+],N,779

### O=C(OCC#COC(F)(F)F)c1nc2ccncc2s1

ion formed,atom,proton affinity (kJ/mol)
O=C(OCC#COC(F)(F)F)c1nc2cc[nH+]cc2s1,N,928
O=C(OCC#COC(F)(F)F)c1[nH+]c2ccncc2s1,N,895
[OH+]=C(OCC#COC(F)(F)F)c1nc2ccncc2s1,O,838
O=C([OH+]CC#COC(F)(F)F)c1nc2ccncc2s1,O,770
O=C(OCC#C[OH+]C(F)(F)F)c1nc2ccncc2s1,O,602

### O=C(OCF)C(O)F

ion formed,atom,proton affinity (kJ/mol)
OC(F)C(=[OH+])OCF,O,766
O=C(OCF)C([OH2+])F,O,718
O=C([OH+]CF)C(O)F,O,693

### O=[N+]([O-])C1CN(O)CCO1

ion formed,atom,proton affinity (kJ/mol)
O=[N+]([O-])C1C[NH+](O)CCO1,N,871
O=[N+]([O-])C1CN(O)CC[OH+]1,O,775

### N#Cc1cnc(F)nc1

ion formed,atom,proton affinity (kJ/mol)
N#Cc1cnc(F)[nH+]c1,N,795
[NH+]#Cc1cnc(F)nc1,N,755

### CCC(=O)COC(C)=O

ion formed,atom,proton affinity (kJ/mol)
CCC(=[OH+])COC(C)=O,O,854
CCC(=O)COC(C)=[OH+],O,853